**Conformers (calculated, isolated molecules, atoms numbered as in the SMILES, hydrogens last, ±0.4 kJ/mol)**

**CC(C)[C@H]1CC[C@](C(C)(C)C)(S(N)(=O)=O)C[C@@H]1O**

conformer: shape | energy above the lowest (kJ/mol)
- 1: C1-C2-C4-C5 63°; C6-C7-C8-C9 -168°; C6-C7-S12-N13 -153°; C7-S12-N13-H40 -149°; C16-C17-O18-H45 -73°; C2 on C4 axial; C8 on C7 equatorial; S12 on C7 axial; O18 on C17 axial; hydrogen bond O18-H···O15 1.91 Å | 0.0
- 2: C1-C2-C4-C5 56°; C6-C7-C8-C9 167°; C6-C7-S12-N13 49°; C7-S12-N13-H40 109°; C16-C17-O18-H45 -57°; hydrogen bond O18-H···O15 1.88 Å | 6.6
- 3: C1-C2-C4-C5 -60°; C6-C7-C8-C9 -48°; C6-C7-S12-N13 -36°; C7-S12-N13-H40 143°; C16-C17-O18-H45 32°; hydrogen bond N13-H···O18 2.01 Å | 9.9
- 4: C1-C2-C4-C5 -71°; C6-C7-C8-C9 -44°; C6-C7-S12-N13 -156°; C7-S12-N13-H40 84°; C16-C17-O18-H45 -81°; C2 on C4 axial; C8 on C7 equatorial; S12 on C7 axial; O18 on C17 axial; hydrogen bond N13-H···O18 2.22 Å; hydrogen bond O18-H···O15 1.91 Å | 11.9

**N/C=C(\C(N)=O)C1CC1**

- 1: H10-N1-C2-C3 2°; C2-C3-C4-N5 -178°; C3-C4-N5-H13 -18°; C2-C3-C7-C8 -39°; hydrogen bond N1-H···O6 1.91 Å | 0.0
- 2: H10-N1-C2-C3 -25°; C2-C3-C4-N5 -26°; C3-C4-N5-H13 -32°; C2-C3-C7-C8 35° | 28.8
- 3: H10-N1-C2-C3 -159°; C2-C3-C4-N5 -21°; C3-C4-N5-H13 -168°; C2-C3-C7-C8 -97° | 30.9

**CC#C[C@H](O)/C=C/C(=O)OC(F)(F)F**

- 1: C3-C4-O5-H19 41°; C3-C4-C6-C7 121°; C6-C7-C8-O9 -2°; C7-C8-O10-C11 -179°; C8-O10-C11-F12 61° | 0.0
- 2: C3-C4-O5-H19 -55°; C3-C4-C6-C7 -2°; C6-C7-C8-O9 1°; C7-C8-O10-C11 180°; C8-O10-C11-F12 -180° | 1.2
- 3: C3-C4-O5-H19 42°; C3-C4-C6-C7 121°; C6-C7-C8-O9 179°; C7-C8-O10-C11 -180°; C8-O10-C11-F12 -62° | 1.4
- 4: C3-C4-O5-H19 42°; C3-C4-C6-C7 120°; C6-C7-C8-O9 179°; C7-C8-O10-C11 180°; C8-O10-C11-F12 -62° | 1.4
- 5: C3-C4-O5-H19 49°; C3-C4-C6-C7 -10°; C6-C7-C8-O9 1°; C7-C8-O10-C11 180°; C8-O10-C11-F12 -61° | 3.5

**NCCNC(=O)OCc1ccccc1**

- 1: H15-N1-C2-C3 170°; N1-C2-C3-N4 -57°; C2-C3-N4-C5 -164°; C3-N4-C5-O6 10°; N4-C5-O7-C8 178° | 0.0
- 2: H15-N1-C2-C3 167°; N1-C2-C3-N4 -61°; C2-C3-N4-C5 -95°; C3-N4-C5-O6 -14°; N4-C5-O7-C8 174° | 1.2
- 3: H15-N1-C2-C3 -64°; N1-C2-C3-N4 59°; C2-C3-N4-C5 -98°; C3-N4-C5-O6 0°; N4-C5-O7-C8 174° | 3.8
- 4: H15-N1-C2-C3 172°; N1-C2-C3-N4 178°; C2-C3-N4-C5 -82°; C3-N4-C5-O6 -2°; N4-C5-O7-C8 174° | 5.7
- 5: H15-N1-C2-C3 64°; N1-C2-C3-N4 -59°; C2-C3-N4-C5 98°; C3-N4-C5-O6 1°; N4-C5-O7-C8 180° | 7.1

**COCCSSCC(N)=O**

- 1: C1-O2-C3-C4 67°; O2-C3-C4-S5 51°; C3-C4-S5-S6 62°; C4-S5-S6-C7 -89°; S5-S6-C7-C8 -57°; hydrogen bond N9-H···O2 2.07 Å | 0.0
- 2: C1-O2-C3-C4 -176°; O2-C3-C4-S5 69°; C3-C4-S5-S6 -99°; C4-S5-S6-C7 91°; S5-S6-C7-C8 -136°; hydrogen bond N9-H···O2 2.00 Å | 0.2
- 3: C1-O2-C3-C4 73°; O2-C3-C4-S5 65°; C3-C4-S5-S6 -99°; C4-S5-S6-C7 88°; S5-S6-C7-C8 48°; hydrogen bond N9-H···O2 2.05 Å | 2.1
- 4: C1-O2-C3-C4 179°; O2-C3-C4-S5 57°; C3-C4-S5-S6 58°; C4-S5-S6-C7 -92°; S5-S6-C7-C8 -72° | 2.5
- 5: C1-O2-C3-C4 178°; O2-C3-C4-S5 175°; C3-C4-S5-S6 68°; C4-S5-S6-C7 -94°; S5-S6-C7-C8 -58° | 3.4

**CS(=O)(=O)C[C@H](C#N)CC#N**

- 1: C1-S2-C5-C6 175°; S2-C5-C6-C7 -164°; C5-C6-C9-C10 55° | 0.0
- 2: C1-S2-C5-C6 -83°; S2-C5-C6-C7 57°; C5-C6-C9-C10 -61° | 2.4
- 3: C1-S2-C5-C6 84°; S2-C5-C6-C7 -69°; C5-C6-C9-C10 -60° | 2.9
- 4: C1-S2-C5-C6 165°; S2-C5-C6-C7 -170°; C5-C6-C9-C10 -178° | 5.8
- 5: C1-S2-C5-C6 79°; S2-C5-C6-C7 -154°; C5-C6-C9-C10 59° | 7.0